**Computed proton affinities (isolated molecules, 298.15 K, ±0.4 kcal/mol)**

**Brc1ccnnc1**

ion formed: atom, proton affinity (kcal/mol)
- Brc1cc[nH+]nc1: N, 215.9
- Brc1ccn[nH+]c1: N, 214.0

**Brc1ccnnn1**

- Brc1ccn[nH+]n1: N, 206.0
- Brc1cc[nH+]nn1: N, 203.7
- Brc1ccnn[nH+]1: N, 202.8

**Brc1ccsn1**

- Brc1ccs[nH+]1: N, 205.6

**Brc1cn[nH]c1**

- Brc1c[nH][nH+]c1: N, 208.2

**Brc1cnoc1**

- Brc1c[nH+]oc1: N, 197.3